Computed conformers of CC#C/C=C/C=N\CC#N (isolated molecules, atoms numbered as in the SMILES, hydrogens last, ±0.4 kJ/mol):

conformer: shape | energy above the lowest (kJ/mol)
1: C4-C5-C6-N7 178°; C6-N7-C8-C9 70° | 0.0
2: C4-C5-C6-N7 178°; C6-N7-C8-C9 70° | 0.0
3: C4-C5-C6-N7 -180°; C6-N7-C8-C9 179° | 2.5
4: C4-C5-C6-N7 -44°; C6-N7-C8-C9 97° | 13.4
5: C4-C5-C6-N7 41°; C6-N7-C8-C9 148° | 17.3